Geometry, computed (isolated molecules, Å, at the energy minimum):

16
C5H8N2O
H 0.1435 1.2660 2.4733
N -1.1576 0.0323 1.3936
C 0.7518 -0.8195 2.7577
H 0.1348 0.1492 -4.1092
C -0.4758 0.2396 -2.1693
C -1.2064 0.0320 0.1134
O 1.3086 -0.2518 1.5593
H -1.5017 0.0660 -2.4718
H 0.3601 -1.8214 2.6386
H 1.3159 -0.6242 3.6603
C 0.0668 0.2635 2.0657
H -2.1957 -0.1407 -0.3106
C -0.1569 0.2449 -0.8602
H 1.3678 0.4571 -3.0015
H 0.8600 0.4045 -0.5348
N 0.3849 0.5025 -3.2047

Structure: N/C=C/C=N\[C@H]1CO1

16
C5H8N2O
H -2.5085 2.0007 -0.2402
H 1.0210 -2.1149 2.1025
H 1.1652 0.6473 -0.4339
C 1.9494 -0.6874 0.9605
H 2.9251 -0.2253 0.8936
N -1.4078 -0.4472 -0.5121
O -0.6054 1.8128 -1.1725
C -0.3841 -0.7638 0.1923
H -2.4606 2.4269 -2.0313
H 2.6202 -1.8098 2.5120
C 0.9480 -0.1966 0.1978
C -1.3377 0.6126 -1.4509
H -1.2403 0.2623 -2.4730
N 1.9161 -1.7774 1.7989
H -0.5584 -1.6038 0.8638
C -2.0424 1.8636 -1.2074

Structure: N/C=C\C=N/[C@H]1CO1

16
C5H8N2O
H 0.6044 1.1694 -1.2927
H -1.2110 -0.5278 1.3908
H -3.4679 0.6858 -0.0736
H 1.8898 -1.5856 -1.2255
H 3.3970 -1.6121 -0.1649
C -0.0674 0.7268 -0.5576
H 2.2621 0.0085 1.4107
O 2.6344 0.3216 -0.6425
N -2.1763 -0.2965 1.1954
N 0.4241 0.0190 0.4049
C 2.4950 -1.0982 -0.4711
C 1.8307 -0.1618 0.4320
H -2.9255 -0.6569 1.7497
C -2.4251 0.4675 0.1143
C -1.4729 0.9658 -0.7196
H -1.7915 1.5744 -1.5503

Structure: N/C=C\C=N\[C@H]1CO1

13
C3H7N3
H 1.3569 1.5810 -3.2408
C -0.2310 -0.6243 0.1001
N -1.1713 -1.6171 2.1065
H 1.2827 2.3726 -1.7892
H -0.3420 0.2886 1.9931
H -1.7502 -1.3320 2.8764
H -1.6094 -2.3271 1.5437
H 0.7111 1.3429 0.0794
C -0.5806 -0.5833 1.3967
C 0.4670 0.4683 -0.5328
H -0.4531 -1.4891 -0.5128
N 1.5237 1.5009 -2.2504
N 0.7960 0.4187 -1.7699

Structure: N/C=C/C=N/N

13
C3H7N3
N -1.3759 -0.6511 2.1346
H 1.9889 1.6176 -2.2968
C 0.1533 0.0975 -0.0805
C 0.8045 0.3577 -1.2293
H -1.7059 0.1832 1.6619
H 0.9976 -0.4463 -1.9291
H -0.0243 0.8970 0.6277
H -2.1295 -1.0358 2.6816
C -0.2624 -1.2529 0.2414
H 1.2508 2.3226 -0.9659
N -0.9639 -1.6437 1.2441
N 1.2091 1.6012 -1.6652
H 0.0577 -2.0469 -0.4245

Structure: N/C=C/C=N\N

13
C3H7N3
N 0.4692 -0.1167 1.6352
C 0.9989 0.2911 -0.7083
H 0.5324 0.3109 2.5405
H 1.8859 1.2216 0.9456
H -1.3884 0.7796 -0.1116
H -2.7189 -0.2045 -0.2684
H -0.4381 -0.5092 1.4110
C 0.1189 -0.6815 -1.3455
C 1.1296 0.5195 0.6199
H 0.5335 -1.2628 -2.1609
N -1.1176 -0.9433 -1.1019
H 1.7192 0.7774 -1.3511
N -1.7246 -0.1821 -0.1045

Structure: N/C=C\C=N/N